**Conformers of CC(C)(C)/C(=C/[C@]12CCN[C@@H]1[C@H](C(=O)O)C2)c1ccnc(Br)c1, calculated (isolated molecules, atoms numbered as in the SMILES, hydrogens last, ±0.4 kJ/mol)**

| conformer | shape | relative energy (kJ/mol) |
| --- | --- | --- |
| 1 | C1-C2-C5-C6 -3°; C5-C6-C7-C8 -109°; C11-C12-C13-O14 -153°; C12-C13-O15-H41 -16°; C2-C5-C17-C18 74°; hydrogen bond O15-H···N10 2.05 Å | 0.00 |
| 2 | C1-C2-C5-C6 -4°; C5-C6-C7-C8 -108°; C11-C12-C13-O14 -153°; C12-C13-O15-H41 -16°; C2-C5-C17-C18 -105°; hydrogen bond O15-H···N10 2.06 Å | 2.40 |
| 3 | C1-C2-C5-C6 -123°; C5-C6-C7-C8 -94°; C11-C12-C13-O14 -127°; C12-C13-O15-H41 176°; C2-C5-C17-C18 -99° | 5.78 |
| 4 | C1-C2-C5-C6 -121°; C5-C6-C7-C8 -94°; C11-C12-C13-O14 42°; C12-C13-O15-H41 -175°; C2-C5-C17-C18 -98° | 9.88 |